# Isomers (computed, isolated molecules, 298.15 K)

## C13H14ClNO (±1.1 kJ/mol)

| isomer | enthalpy above the lowest of these (kJ/mol) |
| --- | --- |
| O=C1N[C@@H](C2CCC2)[C@H]1c1ccc(Cl)cc1 | 0 |
| O=C1N[C@@H](C2CCC2)[C@@H]1c1ccc(Cl)cc1 | 0 |

## C11H19FO (±1 kJ/mol)

| isomer | enthalpy above the lowest of these (kJ/mol) |
| --- | --- |
| C=C[C@@H](OC/C=C/CF)C(C)(C)C | 0 |
| C=C[C@@H](OC/C=C\CF)C(C)(C)C | 8 |

## C13H12N2O (±3 kJ/mol)

| isomer | enthalpy above the lowest of these (kJ/mol) |
| --- | --- |
| CC(=O)Nc1cc(-c2ccccc2)ccn1 | 0 |
| NC(=O)c1cc(Cc2ccccc2)ccn1 | 2 |
| CC(=O)Nc1ccc(-c2ccccc2)cn1 | 3 |
| NC(=O)c1ccc(Cc2ccccc2)cn1 | 4 |
| CC(=O)Nc1ccnc(-c2ccccc2)c1 | 18 |
| CC(=O)Nc1ccc(-c2ccccc2)nc1 | 25 |

## C4H12N2Si (±0.7 kJ/mol)

| isomer | enthalpy above the lowest of these (kJ/mol) |
| --- | --- |
| C[Si](C)(C)/C=N/N | 0 |
| C[Si](C)(C)/C=N\N | 9 |

## C12H14OS (±1 kJ/mol)

| isomer | enthalpy above the lowest of these (kJ/mol) |
| --- | --- |
| O=C1[C@H](C2CC2)CC[C@@H]1c1cccs1 | 0 |
| O=C1[C@@H](c2cccs2)CC[C@@H]1C1CC1 | 0 |

## C10H15F3N4O3 (±1.3 kJ/mol)

| isomer | enthalpy above the lowest of these (kJ/mol) |
| --- | --- |
| C[C@@H]([C@@H]1CCN[C@@H]1OC(F)(F)F)[C@H](CO)c1nnon1 | 0 |
| C[C@@H]([C@@H]1CCN[C@H]1OC(F)(F)F)[C@@H](CO)c1nnon1 | 2 |
| C[C@@H]([C@H]1CCN[C@@H]1OC(F)(F)F)[C@@H](CO)c1nnon1 | 3 |
| C[C@@H]([C@@H]1CCN[C@@H]1OC(F)(F)F)[C@@H](CO)c1nnon1 | 6 |